# Car cut from zinc oxide, Zn14O14, heated, 1.5 ps at each temperature, calculated

temperature (K): 300, 700, 1100, 1600, 2200
bonds left from before heating: 97%, 88%, 82%, 65%, 68%
pieces: 1, 1, 1, 1, 1
outcome: bends but holds, bends but holds, rearranges, loses its order, loses its order